**Conformers of C[S@@](=O)COCOCBr (computed, gas phase, atoms numbered as in the SMILES, hydrogens last, ±0.004 eV)**

conformer,shape,ΔE (eV)
1,C1-S2-C4-O5 64°; S2-C4-O5-C6 103°; C4-O5-C6-O7 -65°; O5-C6-O7-C8 -68°; C6-O7-C8-Br9 -73°,0.000
2,C1-S2-C4-O5 -46°; S2-C4-O5-C6 -69°; C4-O5-C6-O7 -54°; O5-C6-O7-C8 138°; C6-O7-C8-Br9 74°,0.020
3,C1-S2-C4-O5 61°; S2-C4-O5-C6 160°; C4-O5-C6-O7 65°; O5-C6-O7-C8 61°; C6-O7-C8-Br9 71°,0.037
4,C1-S2-C4-O5 -176°; S2-C4-O5-C6 83°; C4-O5-C6-O7 126°; O5-C6-O7-C8 -55°; C6-O7-C8-Br9 -65°,0.037
5,C1-S2-C4-O5 -54°; S2-C4-O5-C6 -86°; C4-O5-C6-O7 -70°; O5-C6-O7-C8 164°; C6-O7-C8-Br9 72°,0.044

18
C[S@@](=O)COCOCBr conformer 1, 0.000 eV
C 2.4378 -0.3028 -0.0200
S 1.1604 -0.4755 -1.2679
O 1.6557 -1.4514 -2.2671
C 0.0217 -1.4304 -0.2079
O -0.4277 -0.6716 0.8866
C -1.7318 -0.1791 0.7423
O -1.8531 0.7405 -0.3137
C -1.1963 1.9371 -0.1088
Br -2.1100 3.0756 1.2116
H 3.2418 0.2787 -0.4631
H 2.0271 0.2108 0.8475
H 2.7927 -1.2983 0.2423
H -0.7917 -1.7458 -0.8629
H 0.5793 -2.2981 0.1452
H -2.4257 -0.9818 0.4977
H -1.9811 0.2887 1.6930
H -0.1910 1.8109 0.2816
H -1.2080 2.4925 -1.0363

18
C[S@@](=O)COCOCBr conformer 2, 0.020 eV
C 0.3870 1.9944 1.7194
S 1.4168 1.3116 0.4212
O 1.7065 -0.1016 0.7906
C 0.1367 1.2851 -0.8771
O -1.1141 0.7776 -0.5108
C -1.1590 -0.6033 -0.2528
O -0.6447 -1.3089 -1.3608
C 0.1805 -2.3580 -1.0214
Br -0.8310 -3.8913 -0.2931
H -0.4846 1.3617 1.8607
H 0.9980 2.0161 2.6175
H 0.0891 3.0040 1.4412
H -0.0116 2.3191 -1.1851
H 0.5856 0.7143 -1.6908
H -2.2135 -0.8341 -0.1255
H -0.5844 -0.8615 0.6373
H 0.8960 -2.0945 -0.2471
H 0.6469 -2.7305 -1.9235

18
C[S@@](=O)COCOCBr conformer 3, 0.037 eV
C 0.0288 2.5382 0.5029
S 1.6687 1.8278 0.6501
O 2.0822 1.9689 2.0656
C 1.1206 0.1021 0.5119
O 0.4909 -0.0728 -0.7350
C 0.4170 -1.4096 -1.1367
O -0.4056 -2.1800 -0.2929
C -1.7205 -1.7656 -0.2443
Br -2.6980 -2.1339 -1.9126
H -0.3770 2.2995 -0.4776
H 0.1415 3.6129 0.6189
H -0.5927 2.1381 1.3026
H 2.0184 -0.5140 0.6051
H 0.4572 -0.0886 1.3596
H 1.3934 -1.8906 -1.0904
H 0.0215 -1.3982 -2.1507
H -2.2244 -2.3398 0.5208
H -1.8218 -0.6944 -0.0972

18
C[S@@](=O)COCOCBr conformer 4, 0.037 eV
C 1.1650 -2.2746 1.7343
S -0.3658 -2.0005 0.8346
O -1.2769 -1.2466 1.7301
C 0.3492 -0.7502 -0.2843
O -0.6565 -0.2269 -1.0994
C -1.4264 0.8057 -0.5208
O -1.4108 1.9383 -1.3549
C -0.1655 2.4118 -1.6779
Br 0.8374 3.1006 -0.1125
H 1.9079 -2.7089 1.0664
H 0.9390 -2.9714 2.5369
H 1.5082 -1.3283 2.1486
H 0.8145 0.0172 0.3424
H 1.0889 -1.2375 -0.9195
H -1.0420 1.0530 0.4688
H -2.4658 0.5026 -0.4652
H 0.4859 1.6516 -2.0956
H -0.2863 3.2642 -2.3319